**Bond lengths and angles of NCCC(=O)O/N=C/Cc1ccccc1 (calculated, isolated molecules, atoms numbered as in the SMILES, hydrogens last)**

| bond | length (Å) |
| --- | --- |
| N1-C2 | 1.460 |
| C2-C3 | 1.517 |
| C3-C4 | 1.507 |
| C4=O5 | 1.196 |
| C4-O6 | 1.365 |
| O6-N7 | 1.420 |
| N7=C8 | 1.273 |
| C8-C9 | 1.494 |
| C9-C10 | 1.511 |
| C10:C11 | 1.392 |
| C11:C12 | 1.392 |
| C12:C13 | 1.389 |
| C13:C14 | 1.392 |
| C14:C15 | 1.389 |
| C15:C10 | 1.396 |
| N1-H16 | 1.010 |
| N1-H17 | 1.012 |
| C2-H18 | 1.094 |
| C2-H19 | 1.089 |
| C3-H20 | 1.090 |
| C3-H21 | 1.091 |
| C8-H22 | 1.088 |
| C9-H23 | 1.091 |
| C9-H24 | 1.089 |
| C11-H25 | 1.083 |
| C12-H26 | 1.081 |
| C13-H27 | 1.081 |
| C14-H28 | 1.081 |
| C15-H29 | 1.083 |

| angle | value (degrees) |
| --- | --- |
| N1-C2-C3 | 110.1 |
| C2-C3-C4 | 111.9 |
| C3-C4-O5 | 126.2 |
| C3-C4-O6 | 108.8 |
| O5-C4-O6 | 124.9 |
| C4-O6-N7 | 112.8 |
| O6-N7-C8 | 108.5 |
| N7-C8-C9 | 118.9 |
| C8-C9-C10 | 110.3 |
| C9-C10-C11 | 121.2 |
| C9-C10-C15 | 119.7 |
| C11-C10-C15 | 119.1 |
| C10-C11-C12 | 120.6 |
| C11-C12-C13 | 120.0 |